Reaction enthalpies from bond strengths, calculated (isolated molecules, 298.15 K, bond dissociation enthalpies in kcal/mol, ±0.6 kcal/mol)

CC(=O)OC(C)c1ccc([N+](=O)[O-])cc1 + hydrogen bromide (Br) -> bromomethane (CBr) + CC(=O)OCc1ccc([N+](=O)[O-])cc1
Broken: C-C in CC(=O)OC(C)c1ccc([N+](=O)[O-])cc1 76.7, Br-H in hydrogen bromide (Br) 87.2
Formed: C-Br in bromomethane (CBr) 70.2, C-H in CC(=O)OCc1ccc([N+](=O)[O-])cc1 84.8
ΔH = 163.9 - 155.0 = 8.9 kcal/mol